# Geometry (calculated, isolated molecules, Å, at the energy minimum)

26
C9H15NS
C 0.41 -1.16 0.40
C -0.76 2.69 0.11
H -0.73 -0.12 -1.81
C -0.35 1.83 -1.02
S 0.21 -2.74 -0.48
C -1.06 0.48 -0.96
H -1.31 4.03 1.85
H 1.40 1.32 0.95
C 1.77 1.00 -0.04
C -1.05 3.40 1.04
N 1.10 1.71 -1.13
H -0.68 2.33 -1.94
C -0.84 -0.29 0.34
C 1.67 -0.51 -0.20
H 2.82 1.28 -0.09
H 1.49 2.64 -1.21
H -1.07 -4.58 0.21
H -0.82 0.42 1.17
H 0.61 -1.41 1.44
H 2.54 -0.99 0.25
H -0.47 -3.69 1.62
H 1.72 -0.71 -1.27
C -0.91 -3.59 0.63
H -2.12 0.67 -1.09
H -1.71 -0.93 0.53
H -1.87 -3.09 0.70
SMILES: C#C[C@@H]1CC[C@@H](SC)CCN1